Calculated positions (Å) and forces (eV/Å, ±0.009), one bond to hydrogen stretched or pressed. Atoms in the order of the SMILES, hydrogens last

molecule	bond	relaxed length (Å)	length (Å)	force on H, away from its neighbour (eV/Å)	energy above the relaxed shape (eV)
COCC(=O)CF	C1–H8	1.089	0.958	6.410	0.369
C#CCC(=S)CC(F)F	C3–H11	1.093	1.312	-3.816	0.512
O[C@@H](CF)c1ccco1	C2–H11	1.096	1.008	3.545	0.142
C=CCC(=O)CBr	C6–H14	1.085	0.954	6.564	0.378

**COCC(=O)CF**

atom x y z Fx Fy Fz
C1 1.957 0.754 0.817 -0.996 1.662 5.783
O2 0.638 1.249 0.965 -0.149 0.039 0.074
C3 -0.332 0.288 0.698 0.046 0.040 -0.015
C4 -0.520 0.007 -0.781 -0.046 -0.031 0.022
O5 0.136 0.521 -1.653 0.057 0.015 -0.007
C6 -1.610 -0.976 -1.161 -0.030 0.006 -0.014
F7 -2.260 -1.472 -0.045 0.003 0.000 0.005
H8 2.135 0.495 -0.088 1.135 -1.723 -6.069
H9 2.626 1.563 1.097 -0.028 -0.017 0.096
H10 2.123 -0.097 1.483 0.000 0.024 0.103
H11 -1.283 0.648 1.093 -0.015 -0.001 0.006
H12 -0.125 -0.665 1.202 -0.002 -0.009 0.011
H13 -2.338 -0.472 -1.795 0.014 -0.002 0.007
H14 -1.170 -1.807 -1.709 0.009 -0.006 -0.003

**C#CCC(=S)CC(F)F**

atom x y z Fx Fy Fz
C1 -3.028 0.425 -0.268 -0.103 -0.030 0.027
C2 -1.902 0.774 -0.515 0.263 -0.026 -0.183
C3 -0.524 1.190 -0.773 1.064 -1.591 -2.514
C4 0.383 0.835 0.385 -0.010 -0.118 -0.275
S5 1.268 1.944 1.163 -0.017 0.034 -0.009
C6 0.471 -0.631 0.726 -0.028 -0.021 0.020
C7 1.726 -1.227 0.133 -0.014 0.012 -0.007
F8 1.789 -2.548 0.427 -0.005 0.004 -0.003
F9 1.692 -1.120 -1.225 0.033 -0.035 0.007
H10 -4.026 0.125 -0.061 0.021 0.011 0.000
H11 -0.077 0.562 -1.835 -1.288 1.823 3.095
H12 -0.475 2.260 -0.959 0.064 -0.078 -0.156
H13 -0.383 -1.184 0.335 0.008 0.010 0.002
H14 0.522 -0.761 1.804 0.003 0.001 0.002
H15 2.637 -0.747 0.486 0.010 0.005 -0.004

**O[C@@H](CF)c1ccco1**

atom x y z Fx Fy Fz
O1 -0.755 1.516 1.348 -0.032 0.140 0.037
C2 -0.753 0.160 0.961 -0.245 1.893 -2.696
C3 -2.025 -0.185 0.217 -0.010 0.036 -0.147
F4 -3.099 0.020 1.078 -0.001 0.001 0.029
C5 0.433 -0.045 0.087 0.011 0.034 -0.091
C6 1.319 0.805 -0.480 0.007 0.025 0.007
C7 2.228 -0.014 -1.229 0.003 0.003 -0.001
C8 1.814 -1.291 -1.058 -0.024 -0.029 0.014
O9 0.712 -1.334 -0.254 0.021 0.010 -0.007
H10 -1.576 1.673 1.823 0.025 -0.007 -0.015
H11 -0.684 -0.443 1.766 0.248 -2.087 2.855
H12 -2.031 -1.227 -0.097 -0.001 0.014 0.012
H13 -2.151 0.476 -0.639 -0.008 -0.020 0.009
H14 1.323 1.874 -0.366 0.002 -0.015 -0.001
H15 3.073 0.307 -1.809 0.002 0.001 -0.006
H16 2.168 -2.239 -1.416 0.005 0.003 0.002

**C=CCC(=O)CBr**

atom x y z Fx Fy Fz
C1 2.053 -0.243 -0.683 0.008 -0.004 0.039
C2 0.935 0.409 -0.997 -0.016 -0.007 -0.012
C3 0.022 1.046 0.012 0.016 0.023 0.004
C4 -1.298 0.303 0.016 -0.077 0.028 0.054
O5 -2.260 0.683 -0.609 -0.032 0.045 -0.051
C6 -1.350 -0.998 0.787 -5.132 3.609 1.090
Br7 -1.316 -0.607 2.691 -0.003 0.004 0.002
H8 2.385 -0.325 0.345 -0.007 -0.001 -0.010
H9 2.670 -0.698 -1.443 0.008 -0.002 -0.014
H10 0.626 0.479 -2.034 -0.002 0.004 -0.005
H11 0.477 1.008 1.001 -0.006 -0.002 -0.006
H12 -0.187 2.082 -0.254 0.003 -0.020 0.001
H13 -2.278 -1.519 0.582 -0.026 0.083 0.022
H14 -0.587 -1.544 0.612 5.264 -3.761 -1.114